## Computed conformers (gas phase, atoms numbered as in the SMILES, hydrogens last, from a machine-learned potential, ±0.1 kcal/mol)

### CN[C@@]12CC[C@@H]1C[C@@](N)(Sc1ccnnn1)[C@H](S)COC2

conformer	shape	relative energy (kcal/mol)
1	C1-N2-C3-C4 70°; C7-C8-N9-H33 -177°; C7-C8-S10-C11 -72°; C8-S10-C11-C12 -176°; C8-C17-S18-H38 64°; hydrogen bond N9-H···N16 2.21 Å	0.00
2	C1-N2-C3-C4 69°; C7-C8-N9-H33 -177°; C7-C8-S10-C11 -68°; C8-S10-C11-C12 179°; C8-C17-S18-H38 -170°; hydrogen bond N9-H···N16 2.21 Å	1.48
3	C1-N2-C3-C4 -74°; C7-C8-N9-H33 -177°; C7-C8-S10-C11 -67°; C8-S10-C11-C12 177°; C8-C17-S18-H38 -165°; hydrogen bond N2-H···O20 2.23 Å; hydrogen bond N9-H···N16 2.21 Å	2.13
4	C1-N2-C3-C4 -170°; C7-C8-N9-H33 57°; C7-C8-S10-C11 -68°; C8-S10-C11-C12 177°; C8-C17-S18-H38 62°; hydrogen bond N9-H···N16 2.21 Å	3.06
5	C1-N2-C3-C4 -170°; C7-C8-N9-H33 -179°; C7-C8-S10-C11 -66°; C8-S10-C11-C12 173°; C8-C17-S18-H38 61°; hydrogen bond N9-H···N16 2.22 Å	3.07

### CN[C@@]12CC[C@@H]1C[C@](N)(Sc1ccnnn1)[C@@H](S)COC2

conformer	shape	relative energy (kcal/mol)
1	C1-N2-C3-C4 61°; C7-C8-N9-H33 -178°; C7-C8-S10-C11 63°; C8-S10-C11-C12 -175°; C8-C17-S18-H38 -78°; hydrogen bond N9-H···N16 2.27 Å	0.00
2	C1-N2-C3-C4 70°; C7-C8-N9-H33 -176°; C7-C8-S10-C11 170°; C8-S10-C11-C12 -176°; C8-C17-S18-H38 87°; hydrogen bond N9-H···N16 2.26 Å	1.23
3	C1-N2-C3-C4 -172°; C7-C8-N9-H33 -57°; C7-C8-S10-C11 60°; C8-S10-C11-C12 -168°; C8-C17-S18-H38 56°; hydrogen bond N9-H···N16 2.17 Å; hydrogen bond N9-H···O20 2.20 Å	2.40
4	C1-N2-C3-C4 -158°; C7-C8-N9-H33 -49°; C7-C8-S10-C11 -59°; C8-S10-C11-C12 175°; C8-C17-S18-H38 89°	3.01
5	C1-N2-C3-C4 -69°; C7-C8-N9-H33 50°; C7-C8-S10-C11 167°; C8-S10-C11-C12 -178°; C8-C17-S18-H38 -81°; hydrogen bond N9-H···N16 2.24 Å	3.33

### CN[C@@]12CC[C@H]1C[C@@](N)(Sc1ccnnn1)[C@@H](S)COC2

conformer	shape	relative energy (kcal/mol)
1	C1-N2-C3-C4 78°; C7-C8-N9-H33 170°; C7-C8-S10-C11 -171°; C8-S10-C11-C12 -175°; C8-C17-S18-H38 128°; hydrogen bond N9-H···N16 2.16 Å	0.00
2	C1-N2-C3-C4 76°; C7-C8-N9-H33 50°; C7-C8-S10-C11 -169°; C8-S10-C11-C12 179°; C8-C17-S18-H38 -65°; hydrogen bond N9-H···N16 2.17 Å	0.01
3	C1-N2-C3-C4 77°; C7-C8-N9-H33 55°; C7-C8-S10-C11 -71°; C8-S10-C11-C12 -179°; C8-C17-S18-H38 -70°; hydrogen bond N9-H···N16 2.15 Å	1.47
4	C1-N2-C3-C4 -34°; C7-C8-N9-H33 176°; C7-C8-S10-C11 -75°; C8-S10-C11-C12 -174°; C8-C17-S18-H38 76°; hydrogen bond N9-H···N16 2.11 Å	3.05
5	C1-N2-C3-C4 78°; C7-C8-N9-H33 -176°; C7-C8-S10-C11 -171°; C8-S10-C11-C12 -177°; C8-C17-S18-H38 131°; hydrogen bond N9-H···N16 2.21 Å	4.36